Computed positions (Å), relaxed molecules. Atoms in no particular order

atom x y z
H1 -2.346 -0.816 3.525
H2 -3.385 0.506 2.995
H3 0.130 -0.028 -0.963
C4 3.930 -0.011 -1.369
H5 -1.637 0.644 2.820
Si6 -2.607 -0.804 1.055
H7 -1.457 -3.065 0.929
H8 1.208 1.926 -0.748
H9 -1.858 1.226 -0.170
H10 -3.616 1.094 -0.135
C11 2.970 2.553 -1.803
H12 -4.286 -2.287 -0.015
H13 2.591 3.553 -1.962
C14 -2.475 -0.049 2.759
H15 0.699 -2.639 0.062
H16 4.280 -1.018 -1.194
H17 4.846 2.936 -2.772
C18 2.172 1.629 -1.129
O19 1.961 -0.658 -0.294
H20 5.700 0.641 -2.374
H21 -5.050 -1.212 1.156
C22 4.714 0.922 -2.029
O23 0.343 0.474 0.952
C24 -4.169 -1.828 0.968
H25 -2.691 0.096 -1.253
H26 0.594 0.059 1.784
C27 -2.690 0.528 -0.251
C28 4.236 2.211 -2.255
C29 -1.211 -2.022 0.739
C30 0.584 -0.459 -0.067
C31 2.657 0.341 -0.924
H32 -4.159 -2.629 1.710
C33 0.021 -1.816 0.254

Bonds of each atom but hydrogen, with their lengths:
C4: H16 1.080, C22 1.386, C31 1.394
Si6: C14 1.868, C24 1.870, C27 1.867, C29 1.879
C11: H13 1.081, C18 1.395, C28 1.387
C14: H1 1.092, H2 1.092, H5 1.089, Si6 1.868
C18: H8 1.078, C11 1.395, C31 1.391
O19: C30 1.410, C31 1.371
C22: C4 1.386, H20 1.082, C28 1.393
O23: H26 0.963, C30 1.402
C24: Si6 1.870, H12 1.091, H21 1.091, H32 1.092
C27: Si6 1.867, H9 1.089, H10 1.091, H25 1.091
C28: C11 1.387, H17 1.079, C22 1.393
C29: Si6 1.879, H7 1.088, C33 1.340
C30: H3 1.093, O19 1.410, O23 1.402, C33 1.504
C31: C4 1.394, C18 1.391, O19 1.371
C33: H15 1.083, C29 1.340, C30 1.504

Double bond: C29=C33
Aromatic bonds: C4:C22, C4:C31, C11:C18, C11:C28, C18:C31, C22:C28

SMILES: C[Si](C)(C)/C=C\[C@@H](O)Oc1ccccc1

Atoms in the order of the SMILES: C27, Si6, C24, C14, C29, C33, C30, O23, O19, C31, C4, C22, C28, C11, C18


atom x y z
H1 -2.315 -2.116 0.112
C2 1.479 -0.999 0.141
H3 1.765 2.762 -0.935
C4 -0.349 -2.602 0.694
C5 0.438 1.268 -0.122
H6 -0.324 -1.258 -0.974
C7 0.740 2.498 -0.714
H8 -2.908 1.780 -0.011
C9 1.518 0.340 0.222
C10 0.374 -1.855 -0.392
C11 -0.285 3.378 -1.030
H12 -2.153 -3.202 1.599
N13 -1.577 3.132 -0.798
H14 2.451 0.796 0.538
C15 -1.861 1.965 -0.213
C16 -0.910 1.019 0.145
H17 -0.059 4.329 -1.495
H18 3.211 -1.222 0.913
H19 0.844 -2.576 -1.066
C20 -1.674 -2.641 0.810
O21 2.534 -1.779 0.518
H22 -1.215 0.118 0.656
H23 0.273 -3.137 1.400

Bonds of each atom but hydrogen, with their lengths:
C2: C9 1.342, C10 1.496, O21 1.365
C4: C10 1.503, C20 1.331, H23 1.082
C5: C7 1.398, C9 1.465, C16 1.397
C7: H3 1.081, C5 1.398, C11 1.387
C9: C2 1.342, C5 1.465, H14 1.085
C10: C2 1.496, C4 1.503, H6 1.087, H19 1.093
C11: C7 1.387, N13 1.336, H17 1.082
N13: C11 1.336, C15 1.336
C15: H8 1.082, N13 1.336, C16 1.388
C16: C5 1.397, C15 1.388, H22 1.080
C20: H1 1.083, C4 1.331, H12 1.080
O21: C2 1.365, H18 0.962

Double bonds: C2=C9, C4=C20
Aromatic bonds: C5:C7, C5:C16, C7:C11, C11:N13, N13:C15, C15:C16

SMILES: C=CC/C(O)=C\c1ccncc1

Atoms in the order of the SMILES: C20, C4, C10, C2, O21, C9, C5, C16, C15, N13, C11, C7


atom x y z
C1 -0.980 1.538 1.933
O2 3.005 0.815 -0.913
O3 -0.239 -2.873 0.248
N4 2.019 -0.946 -1.935
C5 -2.230 1.606 1.337
F6 -3.510 3.137 0.095
H7 -3.779 0.534 0.305
C8 -0.866 -0.816 1.403
H9 -0.531 2.425 2.354
C10 -2.125 -0.736 0.807
H11 0.906 -1.991 1.727
C12 -0.300 0.325 1.960
C13 2.854 0.135 -1.911
C14 -2.999 2.892 1.309
C15 1.291 -1.334 -0.802
H16 0.686 0.276 2.403
H17 4.627 0.102 -3.074
F18 -4.036 2.865 2.161
C19 3.590 0.407 -3.197
H20 -0.601 -2.784 2.206
C21 -2.807 0.469 0.772
H22 3.575 1.476 -3.386
H23 3.168 -0.121 -4.050
H24 0.367 -3.035 -1.669
H25 -2.559 -1.620 0.363
C26 -0.144 -2.138 1.458
C27 0.498 -2.407 -0.798
H28 1.930 -1.471 -2.785
F29 -2.245 3.942 1.644
H30 1.435 -0.673 0.035

Bonds of each atom but hydrogen, with their lengths:
C1: C5 1.386, H9 1.080, C12 1.391
O2: C13 1.217
O3: C26 1.419, C27 1.362
N4: C13 1.366, C15 1.402, H28 1.003
C5: C1 1.386, C14 1.499, C21 1.395
F6: C14 1.340
C8: C10 1.395, C12 1.390, C26 1.507
C10: C8 1.395, C21 1.385, H25 1.080
C12: C1 1.391, C8 1.390, H16 1.082
C13: O2 1.217, N4 1.366, C19 1.506
C14: C5 1.499, F6 1.340, F18 1.342, F29 1.335
C15: N4 1.402, C27 1.334, H30 1.076
F18: C14 1.342
C19: C13 1.506, H17 1.088, H22 1.086, H23 1.088
C21: C5 1.395, H7 1.080, C10 1.385
C26: O3 1.419, C8 1.507, H11 1.094, H20 1.089
C27: O3 1.362, C15 1.334, H24 1.082
F29: C14 1.335

Double bonds: O2=C13, C15=C27
Aromatic bonds: C1:C5, C1:C12, C5:C21, C8:C10, C8:C12, C10:C21

SMILES: CC(=O)N/C=C/OCc1ccc(C(F)(F)F)cc1

Atoms in the order of the SMILES: C19, C13, O2, N4, C15, C27, O3, C26, C8, C10, C21, C5, C14, F6, F18, F29, C1, C12


atom x y z
N1 -2.725 -0.711 3.124
H2 -0.579 -0.899 -3.713
C3 1.148 -0.127 -2.875
H4 -1.684 -0.622 4.893
C5 1.436 0.186 0.096
H6 -0.372 1.363 -0.149
C7 -1.402 -0.663 1.114
C8 -1.585 -0.631 3.816
H9 0.893 -1.708 -4.129
H10 -1.386 -0.717 0.035
H11 0.634 3.060 -1.654
H12 1.900 -1.032 1.715
C13 -0.214 -0.560 1.840
C14 1.111 -0.493 1.205
H15 -3.538 -0.816 1.239
C16 1.103 2.089 -1.603
H17 -0.647 1.094 -2.540
N18 0.422 -0.939 -3.689
O19 2.351 -0.253 -2.741
C20 0.536 1.077 -0.659
C21 0.356 0.922 -2.173
H22 2.452 0.117 -0.269
C23 -0.328 -0.563 3.232
H24 0.555 -0.501 3.853
H25 2.173 2.061 -1.758
C26 -2.611 -0.732 1.793

Bonds of each atom but hydrogen, with their lengths:
N1: C8 1.336, C26 1.336
C3: N18 1.360, O19 1.217, C21 1.490
C5: C14 1.340, C20 1.474, H22 1.082
C7: H10 1.080, C13 1.396, C26 1.388
C8: N1 1.336, H4 1.082, C23 1.388
C13: C7 1.396, C14 1.471, C23 1.397
C14: C5 1.340, H12 1.083, C13 1.471
C16: H11 1.080, C20 1.496, C21 1.498, H25 1.082
N18: H2 1.002, C3 1.360, H9 1.003
O19: C3 1.217
C20: C5 1.474, H6 1.080, C16 1.496, C21 1.533
C21: C3 1.490, C16 1.498, H17 1.082, C20 1.533
C23: C8 1.388, C13 1.397, H24 1.081
C26: N1 1.336, C7 1.388, H15 1.083

Double bonds: C3=O19, C5=C14
Aromatic bonds: N1:C8, N1:C26, C7:C13, C7:C26, C8:C23, C13:C23

SMILES: NC(=O)[C@@H]1C[C@@H]1/C=C\c1ccncc1

Atoms in the order of the SMILES: N18, C3, O19, C21, C16, C20, C5, C14, C13, C7, C26, N1, C8, C23